A distorted molecule, calculated positions (Å) and forces (eV/Å, ±0.009). Atoms in the order of the SMILES, hydrogens last

CC(=O)N[C@H]1CCC=C1N(C)C:

Energy above the relaxed shape: 11.472 eV

28
positions, forces
C 0.157 3.183 -1.539 3.422 6.619 8.752
C 0.922 2.117 -1.078 5.280 -9.147 0.863
O 1.961 1.522 -1.611 -3.075 3.303 0.294
N 0.453 1.349 -0.001 -2.195 5.401 -1.491
C 0.940 0.186 0.522 -5.362 -2.016 3.299
C 1.227 0.161 1.965 0.659 -7.546 0.317
C 0.039 -0.495 2.858 0.335 4.644 -2.604
C -0.665 -1.074 1.660 -4.816 -1.584 17.785
C -0.225 -0.993 0.618 7.390 5.643 -22.266
N -0.892 -1.127 -0.762 -0.985 -3.068 2.162
C -2.030 -2.275 -0.594 -2.175 17.458 -12.068
C -0.067 -1.372 -1.979 -0.386 -5.198 2.269
H 0.005 3.220 -2.468 -1.693 0.431 -7.083
H 1.154 4.180 -1.296 -2.478 -2.500 -1.225
H -0.476 3.704 -0.754 -0.158 -1.304 -1.477
H -0.248 1.912 0.463 -0.290 -0.960 0.577
H 1.587 -0.204 -0.082 4.470 -1.651 -3.112
H 1.819 0.896 2.183 2.733 4.727 2.403
H 1.989 -0.760 1.985 -1.136 1.743 0.156
H -0.545 0.461 3.215 0.709 -2.319 0.241
H 0.415 -1.208 3.575 -0.249 0.240 0.375
H -1.354 -1.743 1.850 -4.041 -2.954 1.184
H -2.624 -2.178 -1.757 1.835 -0.942 3.388
H -2.636 -1.744 -0.043 -3.478 1.914 3.284
H -1.810 -3.048 -0.337 4.952 -15.925 4.966
H 0.512 -2.520 -1.786 -1.462 2.660 -0.910
H -0.834 -1.589 -2.842 2.112 1.274 1.299
H 0.790 -0.742 -1.889 0.086 1.056 -1.376